Bond dissociation enthalpy by substituent (calculated, isolated molecules, 298.15 K, from a machine-learned potential, ±3 kJ/mol)

substituent	molecule	product	bond dissociation enthalpy (kJ/mol)
cyclopropyl	CCc1cccc(S(=O)(=O)NCC2CC2)c1	CCc1c[c]cc(S(=O)(=O)NCC2CC2)c1 + [H]	473
carboxy	CCc1cccc(S(=O)(=O)NCC(=O)O)c1	CCc1c[c]cc(S(=O)(=O)NCC(=O)O)c1 + [H]	473
methoxy	CCc1cccc(S(=O)(=O)NCOC)c1	CCc1c[c]cc(S(=O)(=O)NCOC)c1 + [H]	473
mercapto	CCc1cccc(S(=O)(=O)NCS)c1	CCc1c[c]cc(S(=O)(=O)NCS)c1 + [H]	473
methylsulfonyl	CCc1cccc(S(=O)(=O)NCS(C)(=O)=O)c1	CCc1c[c]cc(S(=O)(=O)NCS(C)(=O)=O)c1 + [H]	474

substituent	molecule	product	bond dissociation enthalpy (kJ/mol)
vinyl	C=CCC(O)CN	C=C[CH]C(O)CN + [H]	364
4-(trifluoromethyl)phenyl	NCC(O)Cc1ccc(C(F)(F)F)cc1	NCC(O)[CH]c1ccc(C(F)(F)F)cc1 + [H]	377
4-methylphenyl	Cc1ccc(CC(O)CN)cc1	Cc1ccc([CH]C(O)CN)cc1 + [H]	380
formyl	NCC(O)CC=O	NCC(O)[CH]C=O + [H]	388
chloro	NCC(O)CCl	NCC(O)[CH]Cl + [H]	411